**Reaction energies (computed, isolated molecules, 298.15 K, ±0.5 to 1 kcal/mol)**

reaction,reaction enthalpy (kcal/mol)
C=CC(CO)NC=CC(C)=O = C=CC(=C)NC=CC(C)=O + O,3.5
C=CC(CO)NC=CC(C)=O + [H][H] = C=CC(CO)NCCC(C)=O,-16.6
C=CC(CO)NC=CC(C)=O = C=CC(C=O)NC=CC(C)=O + [H][H],20.1
C=CC(CO)NC=CC(C)=O + C = C=CC(C)NC=CC(C)=O + CO,6.8
C=CC(CO)NC=CC(C)=O + CN = C=CC(CO)NC=CC(C)=NC + O,6.0
C=CC(CO)NC=CC(C)=O + Br = CC(=O)C=CNC(CO)C(C)Br,-17.1
C=CC(CO)NC=CC(C)=O + [H][H] = CCC(CO)NC=CC(C)=O,-30.6
C=CC(CO)NC=CC(C)=O + BrBr = C=CC(CO)NC(Br)C(Br)C(C)=O,-16.8
C=C(C#CC)COC=CS(C)(=O)=O + C=CC=C = CC#CC1(COC=CS(C)(=O)=O)CC=CCC1,-39.4
C=C(C#CC)COC=CS(C)(=O)=O + C=CC=C = C=C(C#CC)COC1CC=CCC1S(C)(=O)=O,-36.8
C=C(C#CC)COC=CS(C)(=O)=O + ClCl = C=C(C#CCCl)COC=CS(C)(=O)=O + Cl,-24.8
C=C(C#CC)COC=CS(C)(=O)=O + ClCl = C=C(C#CC)COC=CS(=O)(=O)CCl + Cl,-24.0
C=C(C#CC)COC=CS(C)(=O)=O + [H][H] = CC#CC(C)COC=CS(C)(=O)=O,-28.5
C=C(C#CC)COC=CS(C)(=O)=O + C = C=CC#CC + CCOC=CS(C)(=O)=O,3.7
C=C(C#CC)COC=CS(C)(=O)=O + BrBr = C=C(C#CC)COC(Br)C(Br)S(C)(=O)=O,-20.4
C=C(C#CC)COC=CS(C)(=O)=O + [H][H] = C=C(C=CC)COC=CS(C)(=O)=O,-40.1
CC(=O)NCC(=O)NCc1ccc(C#N)cc1 + O = CC(=O)NCC(=O)O + N#Cc1ccc(CN)cc1,8.9
CC(=O)NCC(=O)NCc1ccc(C#N)cc1 + ClCl = CC(=O)NCC(=O)NCc1ccc(C#N)cc1Cl + Cl,-29.2
CC(=O)NCC(=O)NCc1ccc(C#N)cc1 + O[N+](=O)[O-] = CC(=O)NCC(=O)NCc1ccc(C#N)cc1[N+](=O)[O-] + O,-26.2
CC(=O)NCC(=O)NCc1ccc(C#N)cc1 + ClCl = N#Cc1ccc(CNC(=O)CNC(=O)CCl)cc1 + Cl,-26.4
CC(=O)NCC(=O)NCc1ccc(C#N)cc1 + O[N+](=O)[O-] = CC(=O)NCC(=O)NCc1ccc(C#N)c([N+](=O)[O-])c1 + O,-23.4
CC(=O)NCC(=O)NCc1ccc(C#N)cc1 + O = CC(=O)NCC(=O)NCc1ccc(C(N)=O)cc1,-17.2
CC(=O)NCC(=O)NCc1ccc(C#N)cc1 + O = CC(=O)O + N#Cc1ccc(CNC(=O)CN)cc1,6.2
CC(=O)NCC(=O)NCc1ccc(C#N)cc1 + ClCl = CC(=O)NCC(=O)NCc1ccc(C#N)c(Cl)c1 + Cl,-26.7
FC(F)(F)c1ccc(-c2ccon2)cc1 + ClCl = FC(F)(F)c1ccc(-c2nocc2Cl)cc1 + Cl,-23.5
FC(F)(F)c1ccc(-c2ccon2)cc1 + ClCl = FC(F)(F)c1ccc(-c2ccon2)cc1Cl + Cl,-25.9
FC(F)(F)c1ccc(-c2ccon2)cc1 + O[N+](=O)[O-] = O=[N+]([O-])c1cc(-c2ccc(C(F)(F)F)cc2)no1 + O,-20.3
FC(F)(F)c1ccc(-c2ccon2)cc1 + C = Cc1ccc(-c2ccon2)cc1 + FC(F)F,4.8
FC(F)(F)c1ccc(-c2ccon2)cc1 + O[N+](=O)[O-] = O=[N+]([O-])c1conc1-c1ccc(C(F)(F)F)cc1 + O,-21.0
CC(=O)CC(O)Cc1ccccc1 + ClCl = CC(=O)CC(O)Cc1cccc(Cl)c1 + Cl,-29.3
CC(=O)CC(O)Cc1ccccc1 + CN = CN=C(C)CC(O)Cc1ccccc1 + O,-0.4
CC(=O)CC(O)Cc1ccccc1 = CC(=O)CC(=O)Cc1ccccc1 + [H][H],17.7
CC(=O)CC(O)Cc1ccccc1 + O[N+](=O)[O-] = CC(=O)CC(O)Cc1cccc([N+](=O)[O-])c1 + O,-30.6
CC(=O)CC(O)Cc1ccccc1 + O = CC(O)(O)CC(O)Cc1ccccc1,-4.8
CC(=O)CC(O)Cc1ccccc1 + NO = CC(CC(O)Cc1ccccc1)=NO + O,-10.2
CC(=O)CC(O)Cc1ccccc1 + [H][H] = CC(O)CC(O)Cc1ccccc1,-12.8
CC(=O)CC(O)Cc1ccccc1 = CC(=O)C=CCc1ccccc1 + O,12.1
CCC(=N)OCCCl + ClCl = N=C(CCCl)OCCCl + Cl,-28.0
CCC(=N)OCCCl + ClCl = CCC(=N)OCC(Cl)Cl + Cl,-23.1
CCC(=N)OCCCl + [H][H] = CCC(N)OCCCl,-12.8
CCC(=N)OCCCl = C=COC(=N)CC + Cl,14.1
CCC(=N)OCCCl + C = CCC(=N)OC + CCCl,4.4
CCC(=N)OCCCl + O = CCC(=N)OCCO + Cl,3.9
O=C(O)CCOP(=O)(O)O + ClCl = O=C(O)CC(Cl)OP(=O)(O)O + Cl,-28.7
O=C(O)CCOP(=O)(O)O + C = CCC(=O)O + COP(=O)(O)O,7.4
O=C(O)CCOP(=O)(O)O + CN = CNC(=O)CCOP(=O)(O)O + O,-9.2
O=C(O)CCOP(=O)(O)O + C = CC(=O)O + CCOP(=O)(O)O,4.1
O=C(O)CCOP(=O)(O)O + CO = COC(=O)CCOP(=O)(O)O + O,-6.0
O=C(O)CCOP(=O)(O)O = CCOP(=O)(O)O + O=C=O,-5.0
O=C(O)CCOP(=O)(O)O + ClCl = O=C(O)C(Cl)COP(=O)(O)O + Cl,-23.6
O=C(O)CCOP(=O)(O)O + O = O=C(O)CCO + O=P(O)(O)O,3.5
COC(=O)Cc1cccc(O[N+](=O)[O-])c1 + O[N+](=O)[O-] = COC(=O)Cc1cc(O[N+](=O)[O-])ccc1[N+](=O)[O-] + O,-27.6
COC(=O)Cc1cccc(O[N+](=O)[O-])c1 + ClCl = COC(=O)Cc1ccc(Cl)c(O[N+](=O)[O-])c1 + Cl,-27.7
COC(=O)Cc1cccc(O[N+](=O)[O-])c1 + ClCl = O=C(Cc1cccc(O[N+](=O)[O-])c1)OCCl + Cl,-26.5
COC(=O)Cc1cccc(O[N+](=O)[O-])c1 + C = COC(C)=O + Cc1cccc(O[N+](=O)[O-])c1,1.0
COC(=O)Cc1cccc(O[N+](=O)[O-])c1 + ClCl = COC(=O)C(Cl)c1cccc(O[N+](=O)[O-])c1 + Cl,-24.8
COC(=O)Cc1cccc(O[N+](=O)[O-])c1 + O[N+](=O)[O-] = COC(=O)Cc1ccc([N+](=O)[O-])c(O[N+](=O)[O-])c1 + O,-24.8
COC(=O)Cc1cccc(O[N+](=O)[O-])c1 + ClCl = COC(=O)Cc1cc(Cl)cc(O[N+](=O)[O-])c1 + Cl,-28.2
COC(=O)Cc1cccc(O[N+](=O)[O-])c1 + O = CO + O=C(O)Cc1cccc(O[N+](=O)[O-])c1,5.4